# Calculated vibrations (gas phase, harmonic)

## Oc1cccc(NCC2CC2)c1, C10H13NO

Vibrational wavenumbers, cm⁻¹: 47, 52, 102, 133, 224, 228, 244, 312, 348, 390, 392, 456, 477, 534, 555, 616, 630, 694, 762, 769, 786, 830, 844, 847, 853, 927, 956, 970, 996, 1012, 1040, 1052, 1081, 1099, 1142, 1145, 1177, 1187, 1198, 1204, 1226, 1244, 1280, 1296, 1346, 1365, 1371, 1436, 1474, 1485, 1517, 1524, 1534, 1547, 1645, 1673, 2963, 3059, 3140, 3150, 3170, 3174, 3180, 3200, 3219, 3230, 3244, 3592, 3845
Zero-point energy: 559 kJ/mol
Entropy at 298.15 K (vibrations below 60 cm^-1 counted as 60): 436.2 J/(mol K)
Rotational constants (GHz): 2.258, 0.421, 0.366

## SCNc1cccc(Cc2ccccc2)c1, C14H15NS

Vibrational wavenumbers, cm⁻¹: 14, 23, 34, 58, 80, 178, 197, 214, 241, 270, 313, 339, 369, 410, 441, 470, 484, 519, 556, 570, 624, 628, 644, 676, 707, 713, 731, 770, 788, 805, 830, 860, 876, 888, 925, 936, 975, 982, 988, 1006, 1012, 1019, 1050, 1056, 1095, 1100, 1122, 1172, 1182, 1192, 1199, 1201, 1227, 1253, 1291, 1300, 1322, 1337, 1353, 1363, 1370, 1469, 1482, 1488, 1491, 1514, 1532, 1552, 1632, 1644, 1652, 1660, 2690, 3038, 3084, 3091, 3147, 3169, 3170, 3171, 3181, 3184, 3186, 3195, 3199, 3207, 3588
Zero-point energy: 668 kJ/mol
Entropy at 298.15 K (vibrations below 60 cm^-1 counted as 60): 504.6 J/(mol K)
Rotational constants (GHz): 0.607, 0.390, 0.275

## Sc1cccc(NCc2ccccc2)c1, C13H13NS

Vibrational wavenumbers, cm⁻¹: 26, 35, 40, 111, 139, 155, 188, 217, 270, 306, 336, 409, 411, 432, 455, 466, 509, 560, 587, 626, 670, 692, 695, 709, 744, 781, 810, 852, 864, 872, 885, 925, 943, 978, 992, 1007, 1008, 1018, 1031, 1048, 1087, 1103, 1120, 1147, 1172, 1186, 1194, 1226, 1273, 1295, 1312, 1331, 1348, 1356, 1391, 1456, 1487, 1491, 1507, 1532, 1542, 1630, 1635, 1648, 1654, 2714, 2987, 3072, 3164, 3172, 3181, 3189, 3191, 3199, 3200, 3203, 3207, 3628
Zero-point energy: 592 kJ/mol
Entropy at 298.15 K (vibrations below 60 cm^-1 counted as 60): 483.8 J/(mol K)
Rotational constants (GHz): 0.829, 0.341, 0.275

## c1cc(NCC2CC2)cc(C2CC2)c1, C13H17N

Vibrational wavenumbers, cm⁻¹: 36, 46, 59, 90, 130, 158, 183, 230, 239, 320, 345, 364, 394, 452, 476, 553, 557, 624, 628, 705, 731, 786, 790, 797, 828, 830, 842, 859, 876, 889, 929, 931, 958, 979, 991, 1010, 1039, 1051, 1052, 1065, 1074, 1080, 1108, 1133, 1141, 1150, 1186, 1188, 1201, 1205, 1207, 1225, 1240, 1277, 1286, 1341, 1356, 1361, 1394, 1435, 1474, 1475, 1477, 1504, 1517, 1523, 1527, 1550, 1641, 1658, 2960, 3054, 3140, 3144, 3147, 3148, 3168, 3168, 3171, 3180, 3190, 3197, 3228, 3230, 3242, 3244, 3587
Zero-point energy: 712 kJ/mol
Entropy at 298.15 K (vibrations below 60 cm^-1 counted as 60): 479.1 J/(mol K)
Rotational constants (GHz): 1.505, 0.295, 0.258

## c1ccc(CCNc2cccc(C3CC3)c2)cc1, C17H19N

Vibrational wavenumbers, cm⁻¹: 18, 30, 40, 56, 87, 98, 160, 175, 198, 252, 283, 326, 345, 354, 412, 416, 461, 479, 500, 524, 559, 586, 628, 640, 646, 706, 713, 728, 765, 782, 787, 796, 830, 842, 862, 865, 875, 895, 930, 932, 959, 967, 980, 990, 1006, 1009, 1018, 1040, 1050, 1051, 1064, 1074, 1106, 1120, 1133, 1140, 1172, 1191, 1195, 1200, 1204, 1207, 1234, 1235, 1259, 1308, 1328, 1339, 1354, 1361, 1371, 1390, 1406, 1460, 1475, 1486, 1490, 1502, 1515, 1531, 1534, 1557, 1631, 1639, 1653, 1660, 3043, 3053, 3091, 3103, 3144, 3147, 3150, 3165, 3167, 3170, 3175, 3184, 3190, 3192, 3205, 3205, 3230, 3244, 3582
Zero-point energy: 835 kJ/mol
Entropy at 298.15 K (vibrations below 60 cm^-1 counted as 60): 529.2 J/(mol K)
Rotational constants (GHz): 0.734, 0.236, 0.194

## c1ccc(CNc2cccc(C3CC3)c2)cc1, C16H17N

Vibrational wavenumbers, cm⁻¹: 16, 32, 54, 57, 96, 117, 149, 211, 236, 248, 336, 350, 372, 410, 421, 459, 481, 538, 540, 571, 628, 628, 642, 705, 710, 725, 766, 786, 795, 831, 843, 860, 862, 876, 908, 930, 932, 978, 980, 990, 1006, 1007, 1012, 1019, 1050, 1050, 1072, 1090, 1098, 1105, 1132, 1134, 1173, 1184, 1196, 1197, 1207, 1232, 1237, 1246, 1288, 1309, 1333, 1357, 1360, 1388, 1424, 1468, 1475, 1488, 1501, 1520, 1525, 1535, 1550, 1634, 1641, 1656, 1659, 2980, 3045, 3143, 3146, 3169, 3171, 3173, 3178, 3181, 3188, 3189, 3197, 3198, 3208, 3229, 3242, 3590
Zero-point energy: 759 kJ/mol
Entropy at 298.15 K (vibrations below 60 cm^-1 counted as 60): 512.7 J/(mol K)
Rotational constants (GHz): 1.012, 0.198, 0.178